## Calculated bonds broken and formed (gas phase, 298.15 K, bond dissociation enthalpies in kJ/mol, ±2 kJ/mol)

COC=CCCCO + ammonia (N) → COC=CCN + ethanol (CCO): ΔH 44.1 kJ/mol
  broken: C-C in COC=CCCCO 317.4, N-H in ammonia (N) 448.6
  formed: C-N in COC=CCN 295.6, C-H in ethanol (CCO) 426.3

CSCC(=O)CC(F)(F)F + water (O) → O=C(O)CC(F)(F)F + dimethyl sulfide (CSC): ΔH -27.2 kJ/mol
  broken: C-C in CSCC(=O)CC(F)(F)F 323.9, O-H in water (O) 496.4
  formed: C-O in O=C(O)CC(F)(F)F 456.4, C-H in dimethyl sulfide (CSC) 391.1